Calculated conformers (isolated molecules, atoms numbered as in the SMILES, hydrogens last, machine-learned potential, ±0.4 kJ/mol)

**CNc1cccc(C(C)C)c1**

conformer: shape | relative energy (kJ/mol)
- 1: C1-N2-C3-C4 -164°; C6-C7-C8-C9 120° | 0.0
- 2: C1-N2-C3-C4 18°; C6-C7-C8-C9 -61° | 0.2
- 3: C1-N2-C3-C4 163°; C6-C7-C8-C9 -62° | 0.6
- 4: C1-N2-C3-C4 -19°; C6-C7-C8-C9 -117° | 0.6

**CNc1cccc(C)c1**

conformer: shape; relative energy (kJ/mol)
- 1: C1-N2-C3-C4 -164°; 0.0
- 2: C1-N2-C3-C4 -18°; 0.1

**CNc1cccc(C2CC2)c1**

conformer: shape | relative energy (kJ/mol)
- 1: C1-N2-C3-C4 -163°; C6-C7-C8-C9 148° | 0.0
- 2: C1-N2-C3-C4 -19°; C6-C7-C8-C9 -35° | 0.0
- 3: C1-N2-C3-C4 163°; C6-C7-C8-C9 -35° | 0.3
- 4: C1-N2-C3-C4 19°; C6-C7-C8-C9 143° | 0.6
- 5: C1-N2-C3-C4 -164°; C6-C7-C8-C9 -116° | 4.1

**CNc1cccc(Cl)c1**

conformer: shape; relative energy (kJ/mol)
- 1: C1-N2-C3-C4 -165°; 0.0
- 2: C1-N2-C3-C4 -17°; 0.6

**CNc1cccc(N(C)C)c1**

conformer: shape | relative energy (kJ/mol)
- 1: C1-N2-C3-C4 164°; C6-C7-N8-C9 161° | 0.0
- 2: C1-N2-C3-C4 -18°; C6-C7-N8-C9 -19° | 0.5
- 3: C1-N2-C3-C4 -18°; C6-C7-N8-C9 20° | 0.6
- 4: C1-N2-C3-C4 163°; C6-C7-N8-C9 -42° | 1.8

**CNc1cccc(N)c1**

- 1: C1-N2-C3-C4 -163°; C6-C7-N8-H17 -154° | 0.0
- 2: C1-N2-C3-C4 19°; C6-C7-N8-H17 156° | 0.4